**Conformers of CC(=O)[C@H](c1ccccc1)c1ccc(C)cc1 (computed, gas phase, atoms numbered as in the SMILES, hydrogens last, from a machine-learned potential, ±0.1 kcal/mol)**

conformer: shape, energy above the lowest (kcal/mol)
1: C1-C2-C4-C5 -152°; C2-C4-C5-C6 118°; C2-C4-C11-C12 -140°, 0.00
2: C1-C2-C4-C5 -82°; C2-C4-C5-C6 140°; C2-C4-C11-C12 65°, 0.05
3: C1-C2-C4-C5 54°; C2-C4-C5-C6 -88°; C2-C4-C11-C12 166°, 0.24
4: C1-C2-C4-C5 71°; C2-C4-C5-C6 27°; C2-C4-C11-C12 -92°, 0.24
5: C1-C2-C4-C5 -79°; C2-C4-C5-C6 124°; C2-C4-C11-C12 -51°, 0.26